**Conformers, calculated (gas phase, atoms numbered as in the SMILES, hydrogens last, machine-learned potential, ±0.1 kcal/mol)**

O=S(=O)(Nc1cnno1)[C@H]1CCC[C@@H]2CCC[C@@H]21

conformer	shape	ΔE (kcal/mol)
1	O1-S2-N4-C5 179°; S2-N4-C5-C6 -26°; O1-S2-C10-C11 -80°; S2 on C10 axial; C15 on C14 equatorial; C17 on C18 axial	0.00
2	O1-S2-N4-C5 -47°; S2-N4-C5-C6 22°; O1-S2-C10-C11 173°; S2 on C10 axial; C15 on C14 equatorial; C17 on C18 axial	0.31
3	O1-S2-N4-C5 -50°; S2-N4-C5-C6 30°; O1-S2-C10-C11 170°; S2 on C10 equatorial; C15 on C14 axial; C17 on C18 equatorial	0.78
4	O1-S2-N4-C5 158°; S2-N4-C5-C6 -137°; O1-S2-C10-C11 -83°; S2 on C10 axial; C15 on C14 equatorial; C17 on C18 axial	2.08
5	O1-S2-N4-C5 -30°; S2-N4-C5-C6 139°; O1-S2-C10-C11 174°; S2 on C10 axial; C15 on C14 equatorial; C17 on C18 axial	2.39

Nc1cc(C(=O)O)[nH]n1

conformer	shape	ΔE (kcal/mol)
1	H10-N1-C2-C3 167°; C3-C4-C5-O6 179°; C4-C5-O7-H13 180°	0.00
2	H10-N1-C2-C3 38°; C3-C4-C5-O6 -1°; C4-C5-O7-H13 180°	0.85
3	H10-N1-C2-C3 -169°; C3-C4-C5-O6 179°; C4-C5-O7-H13 -1°	4.56

C[C@H](CC[C@H]1C[C@H]1Cl)c1cnccn1

conformer	shape	ΔE (kcal/mol)
1	C1-C2-C3-C4 175°; C2-C3-C4-C5 180°; C3-C4-C5-C6 -154°; C1-C2-C9-C10 -120°	0.00
2	C1-C2-C3-C4 165°; C2-C3-C4-C5 64°; C3-C4-C5-C6 -173°; C1-C2-C9-C10 -100°	0.00
3	C1-C2-C3-C4 -178°; C2-C3-C4-C5 -59°; C3-C4-C5-C6 -152°; C1-C2-C9-C10 -113°	0.43
4	C1-C2-C3-C4 177°; C2-C3-C4-C5 -61°; C3-C4-C5-C6 99°; C1-C2-C9-C10 -105°	0.51
5	C1-C2-C3-C4 61°; C2-C3-C4-C5 174°; C3-C4-C5-C6 -154°; C1-C2-C9-C10 -125°	0.81

C[C@H](CC[C@H]1C[C@@H]1Cl)c1cnccn1

conformer	shape	ΔE (kcal/mol)
1	C1-C2-C3-C4 178°; C2-C3-C4-C5 179°; C3-C4-C5-C6 -151°; C1-C2-C9-C10 -110°	0.00
2	C1-C2-C3-C4 -179°; C2-C3-C4-C5 -57°; C3-C4-C5-C6 -146°; C1-C2-C9-C10 -113°	0.06
3	C1-C2-C3-C4 178°; C2-C3-C4-C5 -63°; C3-C4-C5-C6 96°; C1-C2-C9-C10 -107°	0.27
4	C1-C2-C3-C4 66°; C2-C3-C4-C5 61°; C3-C4-C5-C6 -164°; C1-C2-C9-C10 -119°	0.57

C[C@H](CC[C@@H]1C[C@@H]1Cl)c1cnccn1

conformer	shape	ΔE (kcal/mol)
1	C1-C2-C3-C4 177°; C2-C3-C4-C5 -177°; C3-C4-C5-C6 155°; C1-C2-C9-C10 -111°	0.00
2	C1-C2-C3-C4 -179°; C2-C3-C4-C5 -60°; C3-C4-C5-C6 -77°; C1-C2-C9-C10 -116°	0.94
3	C1-C2-C3-C4 170°; C2-C3-C4-C5 -75°; C3-C4-C5-C6 171°; C1-C2-C9-C10 -94°	0.95
4	C1-C2-C3-C4 169°; C2-C3-C4-C5 70°; C3-C4-C5-C6 -102°; C1-C2-C9-C10 -105°	0.97
5	C1-C2-C3-C4 174°; C2-C3-C4-C5 -179°; C3-C4-C5-C6 154°; C1-C2-C9-C10 59°	1.16

C#C[C@H]1CCCC[C@H]1C#C

conformer	shape	ΔE (kcal/mol)
1	C2 on C3 equatorial; C9 on C8 axial	0.00
2	differs in other angles	6.26
3	differs in other angles	6.83